Reaction thermochemistry, calculated (isolated molecules, 298.15 K, ±1.8 to 4 kJ/mol)

reaction	type	ΔH (kJ/mol)	ΔG (kJ/mol)	log10 K
CSc1ccc(SC)o1 + hydrogen peroxide, OO = CSc1ccc(S(C)=O)o1 + water, O	oxidation of the sulfur atom with hydrogen peroxide	-196.3	-191.1	33.5
CSc1ccc(SC)o1 + nitric acid, O[N+](=O)[O-] = CSc1cc([N+](=O)[O-])c(SC)o1 + water, O	nitration of the aromatic ring with nitric acid	-116.5	-110.1	19.3
COc1ccc(C2C=CCC2)cc1 + water, O = COc1ccc(C2CCC(O)C2)cc1	addition of water to the C=C bond	-36.7	11.7	-2.1
COc1ccc(C2C=CCC2)cc1 + bromine, BrBr = COc1ccc(C2CCC(Br)C2Br)cc1	addition of bromine to the C=C bond	-119.9	-68.7	12.0
C=CC(SC=CCC#N)c1ccc(C#N)cc1 + chlorine, ClCl = C=CC(SC=CCC#N)c1ccc(C#N)cc1Cl + hydrogen chloride, Cl	chlorination of the aromatic ring	-114.8	-110.2	19.3
C=CC(SC=CCC#N)c1ccc(C#N)cc1 + hydrogen bromide, Br = C=CC(SC(Br)CCC#N)c1ccc(C#N)cc1	addition of hydrogen bromide to the C=C bond	-70.1	-21.5	3.8
CC#CCP(=O)(OC)OC + chlorine, ClCl = COP(=O)(CC#CCCl)OC + hydrogen chloride, Cl	chlorination of a saturated carbon	-103.3	-98.0	17.2
CC#CCP(=O)(OC)OC + hydrogen, [H][H] = CC=CCP(=O)(OC)OC	hydrogenation of the C#C bond to C=C	-167.3	-127.2	22.3
CC(C)(C)CC(C(=O)NCN)C1CC1 + hydrogen, [H][H] = CCCC(CC(C)(C)C)C(=O)NCN	opening of the three-membered ring with hydrogen	-154.1	-122.9	21.5
CC(C)(C)CC(C(=O)NCN)C1CC1 + chlorine, ClCl = CC(C)(C)CC(C(=O)NCN)C1CC1Cl + hydrogen chloride, Cl	chlorination of a saturated carbon	-116.1	-115.5	20.2
O=Cc1cc2cccc(Cl)c2[nH]1 + water, O = OC(O)c1cc2cccc(Cl)c2[nH]1	hydration of the carbonyl group	-10.2	36.8	-6.4
O=Cc1cc2cccc(Cl)c2[nH]1 + methanol, CO = COC(O)c1cc2cccc(Cl)c2[nH]1	addition of methanol to the carbonyl group	-31.6	21.1	-3.7
CC(=O)NC1CCCC1=O + chlorine, ClCl = CC(=O)NC1CCC(Cl)C1=O + hydrogen chloride, Cl	chlorination of a saturated carbon	-109.7	-106.7	18.7
CC(=O)NC1CCCC1=O + hydrogen cyanide, C#N = CC(=O)NC1CCCC1(O)C#N	addition of hydrogen cyanide to the carbonyl group	-55.9	-5.4	0.9
CCC(=O)CF + hydrogen, [H][H] = CCC(O)CF	hydrogenation of the C=O bond	-70.4	-31.4	5.5
CCC(=O)CF + hydrogen cyanide, C#N = CCC(O)(C#N)CF	addition of hydrogen cyanide to the carbonyl group	-47.6	2.1	-0.4
C#Cc1ccc(C(N)C(=O)OC)c(B(O)O)c1 + hydrogen, [H][H] = C=Cc1ccc(C(N)C(=O)OC)c(B(O)O)c1	hydrogenation of the C#C bond to C=C	-167.0	-130.4	22.9
NC(=O)C=CC=CCc1ccccc1 + nitric acid, O[N+](=O)[O-] = NC(=O)C=CC=CCc1cccc([N+](=O)[O-])c1 + water, O	nitration of the aromatic ring with nitric acid	-126.4	-117.5	20.6
NC(=O)C=CC=CCc1ccccc1 + methane, C = C=CC=CC(N)=O + ethylbenzene, CCc1ccccc1	exchange of groups with methane	24.5	14.7	-2.6
CC(C)Cc1cccs1 + chlorine, ClCl = CC(C)Cc1ccc(Cl)s1 + hydrogen chloride, Cl	chlorination of the aromatic ring	-107.0	-105.4	18.5
CC(C)Cc1cccs1 + chlorine, ClCl = CC(C)C(Cl)c1cccs1 + hydrogen chloride, Cl	chlorination of a saturated carbon	-122.5	-119.0	20.9
c1n[nH]c2c1SCCCCC2 + chlorine, ClCl = ClC1CCCc2[nH]ncc2SC1 + hydrogen chloride, Cl	chlorination of a saturated carbon	-128.3	-126.1	22.1
c1n[nH]c2c1SCCCCC2 + chlorine, ClCl = ClC1CCSc2cn[nH]c2CC1 + hydrogen chloride, Cl	chlorination of a saturated carbon	-128.7	-126.3	22.1